# Tautomers (calculated, gas phase, 298.15 K, ±2 kJ/mol)

tautomer A: tautomer B; ΔH (A to B) (kJ/mol); ΔG (A to B) (kJ/mol)
N=C(O)C1CCN(C(=O)O)C(=O)C1: NC(=O)C1CCN(C(=O)O)C(=O)C1; -51; -52
N=C(O)C1C=C(O)N(C(=O)O)CC1: NC(=O)C1CCN(C(=O)O)C(=O)C1; -119; -120
NC(O)=C1C=C(O)N(C(=O)O)CC1: NC(=O)C1CCN(C(=O)O)C(=O)C1; -156; -155
NC(=O)C1C=C(O)N(C(=O)O)CC1: NC(=O)C1CCN(C(=O)O)C(=O)C1; -70; -70